Computed enthalpies of isomers (gas phase, 298.15 K):

**C6H11F3 (±1.7 kJ/mol)**

isomer	enthalpy above the lowest of these (kJ/mol)
CCC(C)(C)C(F)(F)F	0
CC(C)(C)CC(F)(F)F	3
CC(C)CCC(F)(F)F	4
CCC[C@H](C)C(F)(F)F	6
CCCCCC(F)(F)F	9
CC[C@H](C)CC(F)(F)F	10
CC(C)[C@H](F)CC(F)F	51
CC(C)C[C@H](F)C(F)F	67

**C12H16O2 (±1 kJ/mol)**

isomer	enthalpy above the lowest of these (kJ/mol)
C#CC[C@H](C=C)C[C@@H](C=C)CC(=O)O	0
C#CC[C@H](C=C)C[C@H](C=C)CC(=O)O	6

**C4H7NO2Si (±0.8 kJ/mol)**

isomer	enthalpy above the lowest of these (kJ/mol)
O=C[C@H]1NC(=O)[C@@H]1[SiH3]	0
O=C[C@H]1NC(=O)[C@H]1[SiH3]	4

**C7H9F3O3S (±1 kJ/mol)**

isomer	enthalpy above the lowest of these (kJ/mol)
C=C[C@H](OC(=O)C[S@](C)=O)C(F)(F)F	0
C=C[C@H](OC(=O)C[S@@](C)=O)C(F)(F)F	7